## Calculated bond lengths and angles (gas phase, atoms numbered as in the SMILES, hydrogens last)

### NS(=O)(=O)[C@@]1(B(O)OCCO)C[C@@H]1O[C@H]1CC[C@@H]2[C@H]1C[C@@H]1CC[C@@H]12

bond     length (Å)
N1-S2    1.626
S2=O3    1.437
S2=O4    1.425
S2-C5    1.755
C5-B6    1.585
B6-O7    1.357
B6-O8    1.352
O8-C9    1.426
C9-C10   1.517
C10-O11  1.417
C5-C12   1.514
C12-C13  1.480
C13-O14  1.378
O14-C15  1.430
C15-C16  1.538
C16-C17  1.529
C17-C18  1.533
C18-C19  1.543
C19-C20  1.542
C20-C21  1.535
C21-C22  1.552
C22-C23  1.549
C23-C24  1.549
C13-C5   1.529
C19-C15  1.544
C24-C21  1.556
C24-C18  1.530

angle       value (degrees)
N1-S2-O3    105.5
N1-S2-O4    106.0
N1-S2-C5    109.8
O3-S2-O4    120.8
O3-S2-C5    106.2
O4-S2-C5    108.2
S2-C5-B6    113.4
S2-C5-C12   118.5
S2-C5-C13   118.6
B6-C5-C12   119.4
B6-C5-C13   118.1
C12-C5-C13  58.2
C5-B6-O7    122.2
C5-B6-O8    117.0

### NS(=O)(=O)[C@@]1(C(=O)CF)CC[C@H](C(=O)Oc2cccnc2)C1

bond     length (Å)
N1-S2    1.643
S2=O3    1.428
S2=O4    1.430
S2-C5    1.790
C5-C6    1.537
C6=O7    1.205
C6-C8    1.519
C8-F9    1.369
C5-C10   1.562
C10-C11  1.529
C11-C12  1.524
C12-C13  1.511
C13=O14  1.200
C13-O15  1.357
O15-C16  1.391
C16:C17  1.384
C17:C18  1.387
C18:C19  1.391
C19:N20  1.335
N20:C21  1.334
C12-C22  1.538
C22-C5   1.542
C21:C16  1.385

angle       value (degrees)
N1-S2-O3    109.5
N1-S2-O4    106.7
N1-S2-C5    102.5
O3-S2-O4    120.8
O3-S2-C5    107.1
O4-S2-C5    108.7
S2-C5-C6    112.3
S2-C5-C10   108.1
S2-C5-C22   110.0
C6-C5-C10   109.0
C6-C5-C22   111.2
C10-C5-C22  106.1
C5-C6-O7    120.3
C5-C6-C8    119.0